Reaction enthalpies from bond strengths (calculated, isolated molecules, 298.15 K, bond dissociation enthalpies in kJ/mol, from a machine-learned potential, ±2 kJ/mol)

C#CC1CCCC(CC)O1 + S -> CCS + C#CC1CCCCO1
Broken: C-C in C#CC1CCCC(CC)O1 370.5, S-H in S 380.5
Formed: C-S in CCS 310.7, C-H in C#CC1CCCCO1 404.8
ΔH = 751.0 - 715.5 = 35.5 kJ/mol

CS(=O)C1=NNCC1 + ClCl -> Cl + O=S(CCl)C1=NNCC1
Broken: H-C in CS(=O)C1=NNCC1 424.6, Cl-Cl in ClCl 242.0
Formed: H-Cl in Cl 431.1, C-Cl in O=S(CCl)C1=NNCC1 337.3
ΔH = 666.6 - 768.4 = -101.8 kJ/mol

CC(=O)c1cc(C(N)=O)cc(-c2ccccc2)c1 + ClCl -> NC(=O)c1cc(Cl)cc(-c2ccccc2)c1 + CC(=O)Cl
Broken: C-C in CC(=O)c1cc(C(N)=O)cc(-c2ccccc2)c1 411.7, Cl-Cl in ClCl 242.0
Formed: C-Cl in NC(=O)c1cc(Cl)cc(-c2ccccc2)c1 404.6, C-Cl in CC(=O)Cl 352.4
ΔH = 653.7 - 757.0 = -103.3 kJ/mol